**Bond dissociation enthalpy by substituent, computed (gas phase, 298.15 K, ±0.019 eV)**

substituent,molecule,product,bond dissociation enthalpy (eV)
amino,NCNC(=O)CN,N[CH]NC(=O)CN + [H],4.055
4-fluorophenyl,NCC(=O)NCc1ccc(F)cc1,NCC(=O)N[CH]c1ccc(F)cc1 + [H],3.570
propargyl,C#CCCNC(=O)CN,C#CC[CH]NC(=O)CN + [H],4.114
nitro,NCC(=O)NC[N+](=O)[O-],NCC(=O)N[CH][N+](=O)[O-] + [H],3.828
carboxymethyl,NCC(=O)NCCC(=O)O,NCC(=O)N[CH]CC(=O)O + [H],4.085
ethynyl,C#CCNC(=O)CN,C#C[CH]NC(=O)CN + [H],3.536
ethyl,CCCNC(=O)CN,CC[CH]NC(=O)CN + [H],4.037
acetyl,CC(=O)CNC(=O)CN,CC(=O)[CH]NC(=O)CN + [H],3.520
tert-butyl,CC(C)(C)CNC(=O)CN,CC(C)(C)[CH]NC(=O)CN + [H],4.084
benzyl,NCC(=O)NCCc1ccccc1,NCC(=O)N[CH]Cc1ccccc1 + [H],4.114
hydroxy,NCC(=O)NCO,NCC(=O)N[CH]O + [H],3.990
carboxy,NCC(=O)NCC(=O)O,NCC(=O)N[CH]C(=O)O + [H],3.628
cyano,N#CCNC(=O)CN,N#C[CH]NC(=O)CN + [H],3.653
difluoromethyl,NCC(=O)NCC(F)F,NCC(=O)N[CH]C(F)F + [H],4.073
4-methylphenyl,Cc1ccc(CNC(=O)CN)cc1,Cc1ccc([CH]NC(=O)CN)cc1 + [H],3.541
methoxy,COCNC(=O)CN,CO[CH]NC(=O)CN + [H],4.098
fluoromethyl,NCC(=O)NCCF,NCC(=O)N[CH]CF + [H],4.031
4-(trifluoromethyl)phenyl,NCC(=O)NCc1ccc(C(F)(F)F)cc1,NCC(=O)N[CH]c1ccc(C(F)(F)F)cc1 + [H],3.526
carbamoyl,NCC(=O)NCC(N)=O,NCC(=O)N[CH]C(N)=O + [H],3.723
methylsulfonyl,CS(=O)(=O)CNC(=O)CN,CS(=O)(=O)[CH]NC(=O)CN + [H],4.140